Heats of reaction (computed, gas phase, 298.15 K, ±0.8 kcal/mol):

| reaction | type | reaction enthalpy (kcal/mol) | Gibbs energy of reaction (kcal/mol) | log10 K |
| --- | --- | --- | --- | --- |
| CC(C)c1n[nH]c(S)n1 + chlorine (ClCl) ⇌ CC(C)(Cl)c1n[nH]c(S)n1 + hydrogen chloride (Cl) | chlorination of a saturated carbon | -30.3 | -29.2 | 21.4 |
| CC(C)c1n[nH]c(S)n1 + chlorine (ClCl) ⇌ CC(CCl)c1n[nH]c(S)n1 + hydrogen chloride (Cl) | chlorination of a saturated carbon | -28.5 | -27.9 | 20.5 |
| CCOc1cccc2c1NCCC1(N(C)C)CSCCC21 + nitric acid (O[N+](=O)[O-]) ⇌ CCOc1ccc([N+](=O)[O-])c2c1NCCC1(N(C)C)CSCCC21 + water (O) | nitration of the aromatic ring with nitric acid | -28.1 | -26.9 | 19.7 |
| CCOc1cccc2c1NCCC1(N(C)C)CSCCC21 + nitric acid (O[N+](=O)[O-]) ⇌ CCOc1cc([N+](=O)[O-])cc2c1NCCC1(N(C)C)CSCCC21 + water (O) | nitration of the aromatic ring with nitric acid | -34.0 | -32.6 | 23.9 |
| CCOc1cccc2c1NCCC1(N(C)C)CSCCC21 + chlorine (ClCl) ⇌ CCOc1cccc2c1NCC(Cl)C1(N(C)C)CSCCC21 + hydrogen chloride (Cl) | chlorination of a saturated carbon | -24.3 | -24.0 | 17.6 |
| CCOc1cccc2c1NCCC1(N(C)C)CSCCC21 + chlorine (ClCl) ⇌ CCOc1cc(Cl)cc2c1NCCC1(N(C)C)CSCCC21 + hydrogen chloride (Cl) | chlorination of the aromatic ring | -30.2 | -29.8 | 21.9 |
| CC(C)(C)CC=NCC=O + hydrogen peroxide (OO) ⇌ CC(C)(C)CC=NCC(=O)O + water (O) | oxidation of the C(=O)-H group with hydrogen peroxide | -88.8 | -86.8 | 63.7 |
| CC(C)(C)CC=NCC=O + water (O) ⇌ CC(C)(C)CC=NCC(O)O | hydration of the carbonyl group | -10.9 | 1.3 | -1.0 |
| CC(C)(C)CC=NCC=O + methanol (CO) ⇌ COC(O)CN=CCC(C)(C)C | addition of methanol to the carbonyl group | -15.8 | -2.1 | 1.5 |
| CC(C)(C)CC=NCC=O + hydroxylamine (NO) ⇌ CC(C)(C)CC=NCC=NO + water (O) | oxime formation | -13.3 | -11.8 | 8.6 |
| COC(=O)n1nnnc1OCCl + chlorine (ClCl) ⇌ COC(=O)n1nnnc1OC(Cl)Cl + hydrogen chloride (Cl) | chlorination of a saturated carbon | -24.2 | -23.6 | 17.3 |
| COC(=O)n1nnnc1OCCl + chlorine (ClCl) ⇌ O=C(OCCl)n1nnnc1OCCl + hydrogen chloride (Cl) | chlorination of a saturated carbon | -26.6 | -25.6 | 18.8 |
| COC(=O)n1nnnc1OCCl + water (O) ⇌ methanol (CO) + O=C(O)n1nnnc1OCCl | hydrolysis of the C(=O)-O bond | 4.5 | 3.5 | -2.5 |
| COC(=O)n1nnnc1OCCl + water (O) ⇌ COC(=O)n1nnnc1OCO + hydrogen chloride (Cl) | exchange of chlorine for hydroxyl | -4.8 | -3.9 | 2.9 |
| CP(C)NNc1c([N+](=O)[O-])[nH]c(F)c1C(C)(C)Br + chlorine (ClCl) ⇌ CP(C)NNc1c([N+](=O)[O-])[nH]c(F)c1C(C)(Br)CCl + hydrogen chloride (Cl) | chlorination of a saturated carbon | -25.3 | -24.4 | 17.9 |
| CP(C)NNc1c([N+](=O)[O-])[nH]c(F)c1C(C)(C)Br + ammonia (N) ⇌ CP(C)NNc1c([N+](=O)[O-])[nH]c(F)c1C(C)(C)N + hydrogen bromide (Br) | exchange of bromine for amino | 3.0 | 3.5 | -2.5 |
| CP(C)NNc1c([N+](=O)[O-])[nH]c(F)c1C(C)(C)Br + hydrogen chloride (Cl) ⇌ CP(C)NNc1c([N+](=O)[O-])[nH]c(F)c1C(C)(C)Cl + hydrogen bromide (Br) | exchange of bromine for chlorine | 1.7 | 1.5 | -1.1 |
| CP(C)NNc1c([N+](=O)[O-])[nH]c(F)c1C(C)(C)Br ⇌ C=C(C)c1c(F)[nH]c([N+](=O)[O-])c1NNP(C)C + hydrogen bromide (Br) | loss of hydrogen bromide | 15.8 | 3.8 | -2.8 |